## Interaction energies, computed (isolated molecules, molecules kept rigid in the shapes that they have in contact, zero with the same shapes far apart, ±0.4 kJ/mol)

### C=NCC(F)F and CC, C···C

distance (Å): interaction energy (kJ/mol)
- 3.31: -3.3
- 3.51: -7.7
- 3.71: -8.7
- 3.91: -8.1
- 4.11: -7.0
- 4.41: -5.2
- 4.71: -3.7
- 5.21: -2.1
- 5.71: -1.2
- 6.71: -0.4
- 7.71: -0.2
- 9.71: 0.0

### c1ccncc1 and NO, N···H

- 1.49: -9.1
- 1.69: -31.1
- 1.89: -35.7
- 2.09: -33.2
- 2.29: -28.3
- 2.59: -20.7
- 2.89: -14.6
- 3.39: -8.1
- 3.89: -4.7
- 4.89: -1.7
- 5.89: -0.7
- 7.89: -0.2

### C=C/C=C(/C)F and CC(C)=O, C···C

- 2.96: -9.8
- 3.16: -19.9
- 3.36: -22.2
- 3.56: -21.0
- 3.76: -18.4
- 4.06: -14.4
- 4.36: -10.9
- 4.86: -6.9
- 5.36: -4.4
- 6.36: -2.0
- 7.36: -1.2
- 9.36: -0.4

### C[N+](C)(C)C and C1CO1, C···O

- 2.86: -41.6
- 3.06: -50.9
- 3.26: -53.2
- 3.46: -51.8
- 3.66: -48.6
- 3.96: -42.7
- 4.26: -36.9
- 4.76: -28.9
- 5.26: -23.1
- 6.26: -15.6
- 7.26: -11.2
- 9.26: -6.5

### C=C=CCN and CC=O, H···O

- 1.80: -11.8
- 2.00: -20.1
- 2.20: -22.0
- 2.40: -20.9
- 2.60: -18.7
- 2.90: -15.0
- 3.20: -11.7
- 3.70: -7.7
- 4.20: -5.1
- 5.20: -2.5
- 6.20: -1.3
- 8.20: -0.5

### CC(N)=O and CCl, C···Cl

- 3.09: -9.0
- 3.29: -17.6
- 3.49: -19.6
- 3.69: -18.5
- 3.89: -16.3
- 4.19: -12.8
- 4.49: -9.9
- 4.99: -6.4
- 5.49: -4.3
- 6.49: -2.2
- 7.49: -1.3
- 9.49: -0.6